Computed enthalpies of homolysis (isolated molecules, 298.15 K, some bonds left out, from a machine-learned potential, ±2 kJ/mol)

COC(=O)COC(=O)C(N)C=O

bond	radicals formed	enthalpy of homolysis (kJ/mol)
C-O	methyl radical ([CH3]) + NC(C=O)C(=O)OCC([O])=O	381.0
C-O	methoxy radical (C[O]) + NC(C=O)C(=O)OC[C]=O	424.8
C-C	CO[C]=O + [CH2]OC(=O)C(N)C=O	385.7
C-O	COC(=O)C[O] + NC([C]=O)C=O	430.3
C-C	COC(=O)CO[C]=O + N[CH]C=O	290.0
C-N	COC(=O)COC(=O)[CH]C=O + amino radical ([NH2])	329.1
C-C	COC(=O)COC(=O)[CH]N + formyl radical ([CH]=O)	266.3
C-H	[CH2]OC(=O)COC(=O)C(N)C=O + hydrogen atom ([H])	419.5
C-H	COC(=O)[CH]OC(=O)C(N)C=O + hydrogen atom ([H])	396.3
C-H	COC(=O)COC(=O)[C](N)C=O + hydrogen atom ([H])	290.3
N-H	COC(=O)COC(=O)C([NH])C=O + hydrogen atom ([H])	438.1
C-H	COC(=O)COC(=O)C(N)[C]=O + hydrogen atom ([H])	383.3

COC(=O)COC(=O)C(N)CN

bond	radicals formed	enthalpy of homolysis (kJ/mol)
C-O	methyl radical ([CH3]) + NCC(N)C(=O)OCC([O])=O	378.7
C-O	methoxy radical (C[O]) + NCC(N)C(=O)OC[C]=O	423.3
C-C	CO[C]=O + [CH2]OC(=O)C(N)CN	384.1
C-O	COC(=O)C[O] + NCC(N)[C]=O	424.3
C-C	COC(=O)CO[C]=O + N[CH]CN	367.4
C-N	COC(=O)COC(=O)[CH]CN + amino radical ([NH2])	342.7
C-C	COC(=O)COC(=O)[CH]N + [CH2]N	272.9
C-N	[CH2]C(N)C(=O)OCC(=O)OC + amino radical ([NH2])	367.7
C-H	[CH2]OC(=O)COC(=O)C(N)CN + hydrogen atom ([H])	417.9
C-H	COC(=O)[CH]OC(=O)C(N)CN + hydrogen atom ([H])	393.9
C-H	COC(=O)COC(=O)[C](N)CN + hydrogen atom ([H])	333.4
N-H	COC(=O)COC(=O)C([NH])CN + hydrogen atom ([H])	418.9
C-H	COC(=O)COC(=O)C(N)[CH]N + hydrogen atom ([H])	387.4
N-H	COC(=O)COC(=O)C(N)C[NH] + hydrogen atom ([H])	421.1

COC(=O)COC(=O)C(N)CO

bond	radicals formed	enthalpy of homolysis (kJ/mol)
C-O	methyl radical ([CH3]) + NC(CO)C(=O)OCC([O])=O	378.8
C-O	methoxy radical (C[O]) + NC(CO)C(=O)OC[C]=O	423.0
C-C	CO[C]=O + [CH2]OC(=O)C(N)CO	383.5
C-O	COC(=O)C[O] + NC([C]=O)CO	429.1
C-C	COC(=O)CO[C]=O + N[CH]CO	375.9
C-N	COC(=O)COC(=O)[CH]CO + amino radical ([NH2])	351.1
C-C	COC(=O)COC(=O)[CH]N + [CH2]O	294.3
C-O	[CH2]C(N)C(=O)OCC(=O)OC + hydroxyl radical ([OH])	407.0
C-H	COC(=O)[CH]OC(=O)C(N)CO + hydrogen atom ([H])	400.0
C-H	COC(=O)COC(=O)[C](N)CO + hydrogen atom ([H])	344.2
N-H	COC(=O)COC(=O)C([NH])CO + hydrogen atom ([H])	421.4
C-H	COC(=O)COC(=O)C(N)[CH]O + hydrogen atom ([H])	395.0
O-H	COC(=O)COC(=O)C(N)C[O] + hydrogen atom ([H])	448.8

COC(=O)COC(=O)C(N)Cc1ccccc1

bond	radicals formed	enthalpy of homolysis (kJ/mol)
C-O	methyl radical ([CH3]) + NC(Cc1ccccc1)C(=O)OCC([O])=O	376.3
C-O	methoxy radical (C[O]) + NC(Cc1ccccc1)C(=O)OC[C]=O	422.1
C-C	CO[C]=O + [CH2]OC(=O)C(N)Cc1ccccc1	385.1
C-O	COC(=O)C[O] + NC([C]=O)Cc1ccccc1	425.0
C-C	COC(=O)CO[C]=O + N[CH]Cc1ccccc1	370.8
C-N	COC(=O)COC(=O)[CH]Cc1ccccc1 + amino radical ([NH2])	341.3
C-C	COC(=O)COC(=O)[CH]N + benzyl radical ([CH2]c1ccccc1)	250.6
C-C	[CH2]C(N)C(=O)OCC(=O)OC + phenyl radical ([c]1ccccc1)	437.2
C-H	[CH2]OC(=O)COC(=O)C(N)Cc1ccccc1 + hydrogen atom ([H])	426.4
C-H	COC(=O)[CH]OC(=O)C(N)Cc1ccccc1 + hydrogen atom ([H])	399.0
C-H	COC(=O)COC(=O)[C](N)Cc1ccccc1 + hydrogen atom ([H])	328.9
N-H	COC(=O)COC(=O)C([NH])Cc1ccccc1 + hydrogen atom ([H])	425.1
C-H	COC(=O)COC(=O)C(N)[CH]c1ccccc1 + hydrogen atom ([H])	393.5
C-H	COC(=O)COC(=O)C(N)Cc1[c]cccc1 + hydrogen atom ([H])	472.0
C-H	COC(=O)COC(=O)C(N)Cc1c[c]ccc1 + hydrogen atom ([H])	470.3
C-H	COC(=O)COC(=O)C(N)Cc1cc[c]cc1 + hydrogen atom ([H])	471.3

COC(=O)COC(=O)C(N)O

bond	radicals formed	enthalpy of homolysis (kJ/mol)
C-O	methyl radical ([CH3]) + NC(O)C(=O)OCC([O])=O	377.2
C-O	methoxy radical (C[O]) + NC(O)C(=O)OC[C]=O	421.1
C-C	CO[C]=O + [CH2]OC(=O)C(N)O	380.9
C-O	COC(=O)C[O] + NC(O)[C]=O	430.7
C-C	COC(=O)CO[C]=O + N[CH]O	374.1
C-N	COC(=O)COC(=O)[CH]O + amino radical ([NH2])	315.5
C-O	COC(=O)COC(=O)[CH]N + hydroxyl radical ([OH])	332.7
C-H	[CH2]OC(=O)COC(=O)C(N)O + hydrogen atom ([H])	418.8
C-H	COC(=O)[CH]OC(=O)C(N)O + hydrogen atom ([H])	396.1
C-H	COC(=O)COC(=O)[C](N)O + hydrogen atom ([H])	327.3
N-H	COC(=O)COC(=O)C([NH])O + hydrogen atom ([H])	432.0
O-H	COC(=O)COC(=O)C(N)[O] + hydrogen atom ([H])	454.9

COC(=O)COC(=O)C(N)OC

bond	radicals formed	enthalpy of homolysis (kJ/mol)
C-O	methyl radical ([CH3]) + COC(N)C(=O)OCC([O])=O	377.5
C-O	methoxy radical (C[O]) + COC(N)C(=O)OC[C]=O	422.1
C-C	CO[C]=O + [CH2]OC(=O)C(N)OC	384.7
C-O	[CH2]C(=O)OC + COC(N)C([O])=O	354.6
C-O	COC(=O)C[O] + COC(N)[C]=O	424.9
C-C	COC(=O)CO[C]=O + CO[CH]N	369.4
C-N	CO[CH]C(=O)OCC(=O)OC + amino radical ([NH2])	335.9
C-O	COC(=O)COC(=O)[CH]N + methoxy radical (C[O])	291.2
C-O	COC(=O)COC(=O)C(N)[O] + methyl radical ([CH3])	359.5
C-H	[CH2]OC(=O)COC(=O)C(N)OC + hydrogen atom ([H])	423.9
C-H	COC(=O)[CH]OC(=O)C(N)OC + hydrogen atom ([H])	393.8
C-H	CO[C](N)C(=O)OCC(=O)OC + hydrogen atom ([H])	345.5
N-H	COC(=O)COC(=O)C([NH])OC + hydrogen atom ([H])	440.1
C-H	[CH2]OC(N)C(=O)OCC(=O)OC + hydrogen atom ([H])	410.7